# Calculated torsional energies (gas phase, the rest relaxed at each angle, atoms numbered as in the SMILES, hydrogens last, machine-learned potential, ±0.004 eV)

## C=C[C@@H]1C=CC2=CC=C[C@@H]21

| C1-C2-C3-C4 angle (degrees) | energy (eV) |
| --- | --- |
| 0 | 0.038 |
| 30 | 0.054 |
| 60 | 0.108 |
| 90 | 0.081 |
| 120 | 0.100 |
| 150 | 0.156 |
| 180 | 0.146 |
| 210 | 0.056 |
| 240 | 0.000 |
| 270 | 0.045 |
| 300 | 0.122 |
| 330 | 0.096 |

## COCc1cc(=O)c2ccccc2o1

| O2-C3-C4-C5 angle (degrees) | energy (eV) |
| --- | --- |
| 0 | 0.000 |
| 30 | 0.039 |
| 60 | 0.095 |
| 90 | 0.064 |
| 120 | 0.043 |
| 150 | 0.097 |
| 180 | 0.167 |
| 210 | 0.097 |
| 240 | 0.043 |
| 270 | 0.064 |
| 300 | 0.095 |
| 330 | 0.039 |

## O=[N+]([O-])c1ccc(C(Cl)Cl)cc1

| O1-N2-C4-C5 angle (degrees) | energy (eV) |
| --- | --- |
| 0 | 0.000 |
| 30 | 0.039 |
| 60 | 0.155 |
| 90 | 0.233 |
| 120 | 0.154 |
| 150 | 0.038 |
| 180 | 0.000 |
| 210 | 0.038 |
| 240 | 0.154 |
| 270 | 0.233 |
| 300 | 0.155 |
| 330 | 0.039 |

## CC(=O)NC#CCCCl

| C6-C7-C8-Cl9 angle (degrees) | energy (eV) |
| --- | --- |
| 0 | 0.252 |
| 30 | 0.132 |
| 60 | 0.003 |
| 90 | 0.076 |
| 120 | 0.172 |
| 150 | 0.081 |
| 180 | 0.000 |
| 210 | 0.081 |
| 240 | 0.172 |
| 270 | 0.076 |
| 300 | 0.003 |
| 330 | 0.132 |

## C=C[C@@H](Br)[S@@](C)=O

| C1-C2-C3-Br4 angle (degrees) | energy (eV) |
| --- | --- |
| 0 | 0.079 |
| 30 | 0.156 |
| 60 | 0.162 |
| 90 | 0.059 |
| 120 | 0.000 |
| 150 | 0.060 |
| 180 | 0.226 |
| 210 | 0.224 |
| 240 | 0.126 |
| 270 | 0.093 |
| 300 | 0.066 |
| 330 | 0.048 |